## Calculated conformers (isolated molecules, atoms numbered as in the SMILES, hydrogens last, ±0.4 kJ/mol)

### CC(C)(C)[C@@H](O)C[C@H]1CO1

| conformer | shape | energy above the lowest (kJ/mol) |
| --- | --- | --- |
| 1 | C1-C2-C5-O6 55°; C2-C5-O6-H21 170°; C2-C5-C7-C8 174°; C5-C7-C8-C9 -29°; hydrogen bond O6-H···O10 1.93 Å | 0.00 |
| 2 | C1-C2-C5-O6 55°; C2-C5-O6-H21 -70°; C2-C5-C7-C8 169°; C5-C7-C8-C9 -145° | 4.56 |
| 3 | C1-C2-C5-O6 -56°; C2-C5-O6-H21 -150°; C2-C5-C7-C8 -176°; C5-C7-C8-C9 -134° | 7.16 |
| 4 | C1-C2-C5-O6 -176°; C2-C5-O6-H21 90°; C2-C5-C7-C8 -61°; C5-C7-C8-C9 -122°; hydrogen bond O6-H···O10 2.01 Å | 8.98 |
| 5 | C1-C2-C5-O6 174°; C2-C5-O6-H21 175°; C2-C5-C7-C8 174°; C5-C7-C8-C9 95° | 9.05 |

### CC(C)(C)[C@@H](O)CCO

| conformer | shape | energy above the lowest (kJ/mol) |
| --- | --- | --- |
| 1 | C1-C2-C5-O6 54°; C2-C5-O6-H20 168°; C2-C5-C7-C8 166°; C5-C7-C8-O9 63°; C7-C8-O9-H25 -175°; hydrogen bond O6-H···O9 1.95 Å | 0.00 |
| 2 | C1-C2-C5-O6 -64°; C2-C5-O6-H20 171°; C2-C5-C7-C8 171°; C5-C7-C8-O9 63°; C7-C8-O9-H25 71°; hydrogen bond O6-H···O9 1.96 Å | 0.71 |
| 3 | C1-C2-C5-O6 -64°; C2-C5-O6-H20 -75°; C2-C5-C7-C8 168°; C5-C7-C8-O9 -64°; C7-C8-O9-H25 -68° | 8.46 |
| 4 | C1-C2-C5-O6 174°; C2-C5-O6-H20 -63°; C2-C5-C7-C8 174°; C5-C7-C8-O9 -175°; C7-C8-O9-H25 -172° | 10.33 |
| 5 | C1-C2-C5-O6 55°; C2-C5-O6-H20 -65°; C2-C5-C7-C8 169°; C5-C7-C8-O9 -178°; C7-C8-O9-H25 -69° | 10.35 |

### CC(C)(C)[C@@H](O)CN

| conformer | shape | energy above the lowest (kJ/mol) |
| --- | --- | --- |
| 1 | C1-C2-C5-O6 177°; C2-C5-O6-H19 162°; C2-C5-C7-N8 -175°; C5-C7-N8-H22 -77°; hydrogen bond O6-H···N8 2.11 Å | 0.00 |
| 2 | C1-C2-C5-O6 -68°; C2-C5-O6-H19 102°; C2-C5-C7-N8 -86°; C5-C7-N8-H22 -154°; hydrogen bond O6-H···N8 2.00 Å | 6.80 |
| 3 | C1-C2-C5-O6 175°; C2-C5-O6-H19 -68°; C2-C5-C7-N8 175°; C5-C7-N8-H22 53° | 10.48 |
| 4 | C1-C2-C5-O6 -65°; C2-C5-O6-H19 64°; C2-C5-C7-N8 170°; C5-C7-N8-H22 172° | 13.29 |

### CC(C)(C)[C@@H](O)Cc1ccc(F)cc1

| conformer | shape | energy above the lowest (kJ/mol) |
| --- | --- | --- |
| 1 | C1-C2-C5-O6 58°; C2-C5-O6-H25 -180°; C2-C5-C7-C8 178°; C5-C7-C8-C9 -82° | 0.00 |
| 2 | C1-C2-C5-O6 55°; C2-C5-O6-H25 -71°; C2-C5-C7-C8 165°; C5-C7-C8-C9 83° | 4.99 |
| 3 | C1-C2-C5-O6 174°; C2-C5-O6-H25 69°; C2-C5-C7-C8 170°; C5-C7-C8-C9 -83° | 10.44 |
| 4 | C1-C2-C5-O6 65°; C2-C5-O6-H25 66°; C2-C5-C7-C8 -69°; C5-C7-C8-C9 107° | 11.51 |

### CC(C)(C)C[C@@H](O)C#N

| conformer | shape | energy above the lowest (kJ/mol) |
| --- | --- | --- |
| 1 | C1-C2-C5-C6 46°; C2-C5-C6-O7 65°; C5-C6-O7-H22 176° | 0.00 |
| 2 | C1-C2-C5-C6 180°; C2-C5-C6-O7 162°; C5-C6-O7-H22 174° | 0.54 |
| 3 | C1-C2-C5-C6 -61°; C2-C5-C6-O7 161°; C5-C6-O7-H22 63° | 1.58 |
| 4 | C1-C2-C5-C6 -47°; C2-C5-C6-O7 -52°; C5-C6-O7-H22 -176° | 5.96 |
| 5 | C1-C2-C5-C6 -165°; C2-C5-C6-O7 -53°; C5-C6-O7-H22 67° | 10.03 |

### CC(C)(C)C[C@@H](O)C(F)F

| conformer | shape | energy above the lowest (kJ/mol) |
| --- | --- | --- |
| 1 | C1-C2-C5-C6 177°; C2-C5-C6-O7 75°; C5-C6-O7-H23 178°; C5-C6-C8-F9 -175° | 0.00 |
| 2 | C1-C2-C5-C6 -63°; C2-C5-C6-O7 74°; C5-C6-O7-H23 172°; C5-C6-C8-F9 -175° | 4.79 |
| 3 | C1-C2-C5-C6 -54°; C2-C5-C6-O7 87°; C5-C6-O7-H23 -164°; C5-C6-C8-F9 -50° | 10.34 |
| 4 | C1-C2-C5-C6 -168°; C2-C5-C6-O7 -45°; C5-C6-O7-H23 -173°; C5-C6-C8-F9 59° | 11.28 |
| 5 | C1-C2-C5-C6 -41°; C2-C5-C6-O7 173°; C5-C6-O7-H23 66°; C5-C6-C8-F9 -178° | 15.40 |